**Bond dissociation enthalpy by substituent (computed, isolated molecules, 298.15 K, machine-learned potential, ±0.6 kcal/mol)**

| substituent | molecule | product | bond dissociation enthalpy (kcal/mol) |
| --- | --- | --- | --- |
| 4-aminophenyl | Nc1ccc(C(F)CC(=O)O)cc1 | Nc1ccc([C](F)CC(=O)O)cc1 + [H] | 88.4 |
| cyano | N#CC(F)CC(=O)O | N#C[C](F)CC(=O)O + [H] | 92.8 |
| mercapto | O=C(O)CC(F)S | O=C(O)C[C](F)S + [H] | 96.5 |
| dimethylamino | CN(C)C(F)CC(=O)O | CN(C)[C](F)CC(=O)O + [H] | 97.8 |
| methyl | CC(F)CC(=O)O | C[C](F)CC(=O)O + [H] | 99.4 |
| chloro | O=C(O)CC(F)Cl | O=C(O)C[C](F)Cl + [H] | 99.4 |
| H | O=C(O)CCF | O=C(O)C[CH]F + [H] | 100.3 |
| bromo | O=C(O)CC(F)Br | O=C(O)C[C](F)Br + [H] | 100.4 |